**CO2 inside fullerenes (errors not measured), calculated**

| cage | energy of entering the empty cage (kcal/mol) |
| --- | --- |
| C60 | 10.9 |
| C70 | -15.9 |
| C80 (isomer 2) | -16.0 |
| C80 (isomer 4) | -14.9 |

* * *

**Cl2 inside fullerenes (errors not measured)**

| cage | energy of entering the empty cage (eV) |
| --- | --- |
| C60 | 0.71 |
| C70 | -0.83 |
| C80 (isomer 2) | -0.88 |
| C80 (isomer 4) | -0.82 |

* * *

**H2 inside fullerenes (errors not measured)**

| cage | energy of entering the empty cage (kcal/mol) |
| --- | --- |
| C60 | -5.8 |
| C70 | -5.3 |
| C80 (isomer 2) | -4.9 |
| C80 (isomer 4) | -4.6 |

* * *

**HCl inside fullerenes (errors not measured)**

cage,energy of entering the empty cage (eV)
C60,-0.61
C70,-0.66
C80 (isomer 2),-0.61
C80 (isomer 4),-0.61